**Calculated reaction enthalpies from bond strengths (gas phase, 298.15 K, bond dissociation enthalpies in kcal/mol, ±0.6 kcal/mol)**

COc1cnc(Cc2ccccc2)nc1 + CCl -> C + COc1cnc(Cc2cccc(Cl)c2)nc1
Broken: H-C in COc1cnc(Cc2ccccc2)nc1 112.4, C-Cl in CCl 83.6
Formed: H-C in C 104.7, C-Cl in COc1cnc(Cc2cccc(Cl)c2)nc1 97.0
ΔH = 196.0 - 201.7 = -5.7 kcal/mol